Bond dissociation enthalpy by substituent, calculated (gas phase, 298.15 K, from a machine-learned potential, ±2 kJ/mol):

substituent: molecule, product, bond dissociation enthalpy (kJ/mol)
- isopropyl: CCc1ccc(C(C)C)cc1, CCc1c[c]c(C(C)C)cc1 + [H], 467.6
- methyl: CCc1ccc(C)cc1, CCc1c[c]c(C)cc1 + [H], 469.9
- phenyl: CCc1ccc(-c2ccccc2)cc1, CCc1c[c]c(-c2ccccc2)cc1 + [H], 470.0
- acetamido: CCc1ccc(NC(C)=O)cc1, CCc1c[c]c(NC(C)=O)cc1 + [H], 471.5
- amino: CCc1ccc(N)cc1, CCc1c[c]c(N)cc1 + [H], 472.7
- ethynyl: C#Cc1ccc(CC)cc1, C#Cc1[c]cc(CC)cc1 + [H], 475.9
- methylsulfonyl: CCc1ccc(S(C)(=O)=O)cc1, CCc1c[c]c(S(C)(=O)=O)cc1 + [H], 478.1
- cyano: CCc1ccc(C#N)cc1, CCc1c[c]c(C#N)cc1 + [H], 478.2

- 4-cyanophenyl: N#Cc1ccc(CCc2ccc(C#N)cc2)cc1, N#Cc1ccc([CH]Cc2ccc(C#N)cc2)cc1 + [H], 371.2
- dimethylamino: CN(C)CCc1ccc(C#N)cc1, CN(C)[CH]Cc1ccc(C#N)cc1 + [H], 382.5
- amino: N#Cc1ccc(CCN)cc1, N#Cc1ccc(C[CH]N)cc1 + [H], 384.9
- carboxy: N#Cc1ccc(CCC(=O)O)cc1, N#Cc1ccc(C[CH]C(=O)O)cc1 + [H], 395.5
- bromo: N#Cc1ccc(CCBr)cc1, N#Cc1ccc(C[CH]Br)cc1 + [H], 414.4
- 2-oxopropyl: CC(=O)CCCc1ccc(C#N)cc1, CC(=O)C[CH]Cc1ccc(C#N)cc1 + [H], 415.5
- hydroxymethyl: N#Cc1ccc(CCCO)cc1, N#Cc1ccc(C[CH]CO)cc1 + [H], 418.0
- H: CCc1ccc(C#N)cc1, [CH2]Cc1ccc(C#N)cc1 + [H], 426.2

- mercapto: OCCCCCS, [CH2]CO + [CH2]CCS, 372.0
- isopropyl: CC(C)CCCCCO, [CH2]CCC(C)C + [CH2]CO, 372.1
- methyl: CCCCCCO, [CH2]CCC + [CH2]CO, 372.3
- formyl: O=CCCCCCO, [CH2]CCC=O + [CH2]CO, 373.8
- carboxy: O=C(O)CCCCCO, [CH2]CCC(=O)O + [CH2]CO, 374.6
- chloro: OCCCCCCl, [CH2]CO + [CH2]CCCl, 375.0
- methylsulfonyl: CS(=O)(=O)CCCCCO, [CH2]CCS(C)(=O)=O + [CH2]CO, 377.3
- aminomethyl: NCCCCCCO, [CH2]CCCN + [CH2]CO, 382.8